# Calculated electron affinities of radicals (isolated molecules, 298.15 K, machine-learned potential, ±0.02 eV)

radical,anion,electron affinity (eV)
CSC1C[C](N)C(=O)O1,CSC1C[C-](N)C(=O)O1,1.313
CSC1CC([NH])C(=O)O1,CSC1CC([NH-])C(=O)O1,1.653